## Geometry, calculated (isolated molecules, Å, at the energy minimum)

### C1CC[C@@H]2NCC[C@@H](Cc3nc4c(o3)COCC4)CC[C@H]2C1, C18H28N2O2

Rotational constants (GHz): 0.542, 0.133, 0.116

50
C18H28N2O2
H -2.774 2.272 -0.562
H 0.865 -1.088 4.961
H 1.466 1.314 5.016
H 2.198 -2.076 -4.913
H 0.972 -1.427 2.500
H 0.807 -2.656 -5.827
H -0.675 -0.701 4.211
H 1.036 0.796 -1.514
H -1.440 -4.298 -2.651
C -0.983 1.111 -0.814
H -2.212 3.554 1.371
C -0.238 2.005 3.901
H -0.967 1.736 -2.891
O -1.098 -1.516 -2.264
C -0.423 -3.914 -2.717
C 1.232 -2.575 -4.826
H -0.173 3.026 4.287
C 0.375 0.556 1.923
C -1.339 0.904 -2.294
C 1.018 -0.419 2.916
H 0.104 -4.169 -1.790
H 1.872 -4.653 -4.913
H -0.179 3.854 2.035
H 2.073 -3.882 -3.328
C -1.597 2.675 1.168
N 0.086 -0.458 -3.840
N -0.221 2.947 1.594
H 2.080 -0.168 3.013
O 0.184 -4.556 -3.826
C -0.751 -0.334 -2.861
H -0.671 0.248 1.809
H -0.066 1.069 5.839
H -1.367 0.242 -0.269
C 0.541 1.196 -0.625
H 0.828 2.242 -0.548
C 1.081 0.413 0.574
C 0.421 1.027 4.863
H 2.137 0.664 0.711
C -1.710 2.362 -0.320
C 1.421 -3.961 -4.206
H -1.303 1.765 3.818
H -2.041 1.860 1.746
C 0.390 1.972 2.502
H -1.328 3.221 -0.881
H -2.425 0.869 -2.407
C 0.369 -0.383 4.292
C 0.325 -1.829 -3.915
H 1.443 2.265 2.600
C -0.394 -2.451 -2.968
H 1.054 -0.652 0.320

### C1CC[C@@H]2NCC[C@H](Cc3nc4c(o3)COCC4)CC[C@@H]2C1, C18H28N2O2

Rotational constants (GHz): 0.926, 0.110, 0.106

50
C18H28N2O2
H -1.573 0.530 -1.447
H -0.066 -1.303 -1.191
H 2.576 -2.015 -6.917
H 4.416 -1.037 -3.472
H -0.680 0.007 5.617
C -1.708 -0.257 2.409
C 1.382 -0.149 -4.375
H -0.916 1.741 5.756
H -3.154 0.386 0.976
C 2.332 -1.779 -5.885
H -1.742 -1.210 1.882
O 3.580 -1.523 -5.247
C -0.128 1.097 3.851
C -2.468 0.712 4.654
H 1.862 -2.655 -5.425
C -2.291 0.830 1.483
H -0.402 2.021 3.335
C 1.381 -0.584 -5.796
H 1.141 1.566 -0.567
H -0.018 -0.994 3.440
C -1.015 0.896 5.074
H -1.293 -1.315 0.034
O 2.069 -0.020 -2.289
N 0.492 0.690 -3.707
H 0.695 -1.927 1.175
C -0.805 0.641 -0.675
H 1.675 -0.804 0.241
C 3.475 -1.445 -3.835
H 3.343 -2.446 -3.405
H -2.340 -1.364 4.145
C -0.400 -0.783 -0.288
H 0.382 -0.885 -6.118
H -3.643 -0.524 3.324
H -1.983 2.295 -0.028
C -0.258 -0.071 2.880
C 0.718 -0.910 0.753
H -2.835 1.645 4.221
H -0.573 2.006 0.969
H -3.093 0.508 5.525
H 0.918 1.200 4.151
H -2.701 1.628 2.106
H 0.003 2.395 -1.633
C 2.325 -0.563 -3.514
N 0.689 0.119 1.786
H 1.713 0.221 -6.453
C -2.604 -0.427 3.647
C 0.939 0.728 -2.493
C -1.390 1.510 0.450
H 1.613 0.202 2.188
C 0.360 1.415 -1.313

### C1CC[C@@H]2NCC[C@H](Cc3nc4c(o3)COCC4)CC[C@H]2C1, C18H28N2O2

Rotational constants (GHz): 0.839, 0.108, 0.101

50
C18H28N2O2
H -1.612 0.422 -5.707
N 0.364 1.285 3.632
H 0.482 -2.005 -0.561
H -0.038 0.471 -6.485
H 0.839 1.895 -1.952
C -0.703 0.903 -3.093
H 0.623 -0.712 -2.593
O -0.513 -0.716 3.158
H -0.427 2.928 -2.546
C -0.462 -0.560 -2.694
H -1.906 1.418 -0.825
C -1.109 1.084 1.622
H 2.680 -0.868 7.088
H 1.323 0.252 -0.712
C 0.275 -0.848 4.265
O 1.084 -1.772 6.264
H -0.236 2.227 -4.724
C 1.744 0.523 5.702
H -1.883 0.365 1.354
C 2.186 -0.880 6.120
C -0.404 0.611 2.839
C -0.321 -1.200 -5.147
H -2.045 -1.382 -3.872
H 2.614 1.113 5.414
H 0.754 -1.397 -5.087
C -0.050 1.187 -4.447
H -1.599 2.029 1.857
H 1.219 -0.267 0.944
H 1.036 1.081 -4.343
C -0.958 -1.494 -3.796
C 0.478 -2.107 5.027
H -1.711 -1.712 -1.578
H -0.465 -2.597 5.262
C -0.217 -1.189 -0.323
C -0.953 1.933 -0.717
H -0.820 -1.525 0.522
H 1.254 1.035 6.532
H -0.760 -2.527 -3.497
H 1.106 -2.814 4.471
H 0.593 2.021 0.755
H -1.176 2.958 -0.413
C 0.610 0.021 0.082
H -1.790 1.011 -3.206
H 2.883 -1.280 5.376
C 0.813 0.346 4.558
C -0.543 0.253 -5.543
C -0.161 1.295 0.433
N -1.123 -0.903 -1.429
H -0.723 -1.873 -5.906
C -0.247 1.957 -2.079

### C=C([C@@H]1C[C@@H](C)[C@@H](/C=N/O)[C@H]1N(C)c1cc(N)c[nH]1)P(C)C, C16H27N4OP

Rotational constants (GHz): 0.327, 0.208, 0.148

49
C16H27N4OP
C -0.032 1.025 2.347
O 1.326 4.377 2.451
H 0.697 -4.859 -0.875
C 0.757 2.273 2.119
N -0.877 1.430 0.039
C 1.392 -1.527 -2.533
H -2.296 2.930 -0.257
C -0.771 1.572 -2.461
H -1.753 2.755 1.416
H 2.083 -1.542 1.853
N -1.143 1.035 -4.886
H 2.496 0.143 1.585
C 0.834 -0.102 2.935
C -0.500 0.406 1.012
H 1.768 -0.525 -2.338
C 1.662 -0.546 1.732
H 0.358 -1.451 -2.869
H 2.000 -1.958 -3.328
N -1.841 -0.156 -1.564
N 0.459 3.319 2.780
H -0.867 1.272 3.004
H 1.157 0.054 -0.299
C 1.648 0.277 4.158
C 0.681 -0.473 0.530
H -2.029 -0.897 -0.912
H -1.175 2.020 -5.096
H -0.270 -3.892 -2.015
H 1.329 -4.506 -2.479
C -0.680 -2.596 0.578
H 1.007 0.633 4.964
C -2.022 2.212 0.512
C 0.328 -1.874 0.067
H -1.345 -2.203 1.338
H 2.210 -0.582 4.524
P 1.583 -2.593 -1.048
H 0.152 -0.917 3.199
C -1.959 -0.285 -2.936
H -1.833 0.563 -5.450
H 0.996 5.092 2.998
C 0.739 -4.102 -1.657
H -0.215 2.489 -2.552
C -1.097 0.958 -1.273
H -1.366 -0.230 1.250
H 1.579 2.293 1.407
C -1.322 0.788 -3.511
H -2.892 1.576 0.724
H -2.459 -1.127 -3.379
H -0.856 -3.618 0.275
H 2.359 1.070 3.923

### C=C([C@@H]1C[C@H](C)[C@@H](/C=N/O)[C@H]1N(C)c1cc(N)c[nH]1)P(C)C, C16H27N4OP

Rotational constants (GHz): 0.314, 0.206, 0.153

49
C16H27N4OP
C -0.787 0.076 -0.171
H 0.538 -0.732 -2.357
H -2.079 -1.465 -1.001
N 1.454 -0.240 1.020
C 2.600 2.919 -0.375
N 2.375 0.783 -0.953
H 4.364 -2.507 -2.341
H 0.628 0.690 2.760
H 0.446 -3.056 -3.238
H -0.963 -2.136 -3.770
C 0.243 -0.884 0.484
P -2.994 -0.571 1.497
C 1.936 0.883 0.332
H -4.676 0.772 0.318
H 2.532 -0.089 -1.430
H 2.353 -2.959 0.192
C -0.130 -1.463 -1.893
C 0.506 -1.981 -0.601
H -4.058 1.288 2.728
H -0.227 -1.372 1.338
H 3.246 4.642 0.442
C 2.796 2.027 -1.396
H -0.943 2.560 0.797
N 2.643 -2.200 -1.683
C -0.457 -2.552 -2.898
H -1.836 -0.089 -2.088
H 2.365 0.334 2.803
H -5.278 -0.849 0.734
C 2.047 2.201 0.725
H -0.229 0.919 -0.587
H 3.186 2.164 -2.389
C -4.420 -0.286 0.365
C 1.925 -2.431 -0.657
H -0.081 -2.856 -0.296
C -1.709 1.908 1.204
C 1.398 -0.029 2.461
C -3.640 0.310 2.969
H -2.850 0.428 3.709
H -2.381 2.336 1.935
H 1.739 2.614 1.670
H -1.119 -3.297 -2.450
H 3.360 4.598 -1.190
C -1.350 -0.725 -1.347
H -4.188 -0.640 -0.637
H 1.191 -0.979 2.949
H -4.428 -0.303 3.407
O 3.941 -2.711 -1.505
N 2.797 4.316 -0.402
C -1.787 0.631 0.814

### CC(=O)NCN(C)/C=C/c1ccc([N+](=O)[O-])cc1, C12H15N3O3

Rotational constants (GHz): 1.190, 0.125, 0.124

33
C12H15N3O3
H -3.650 1.470 0.733
O 5.726 -1.879 -2.976
H -2.648 -1.801 -0.043
H -2.287 2.277 -0.073
C 3.333 -1.942 -1.707
H -2.017 -1.259 1.523
N 4.965 -0.965 -3.262
C -2.657 1.416 3.061
H -0.394 -1.820 -0.190
H 4.048 -2.722 -1.497
C -2.644 -0.978 0.669
C 3.656 -0.941 -2.610
C -1.891 1.655 4.338
O 5.224 -0.068 -4.053
N -1.999 1.738 1.909
N -2.164 0.221 0.014
C 1.168 -0.886 -1.366
H 0.820 0.865 -2.579
H -0.943 2.164 4.180
H 1.829 -2.677 -0.383
H -0.603 1.140 -0.973
H -1.708 0.694 4.813
C -0.916 0.187 -0.561
C 2.766 0.078 -2.921
C 1.526 0.094 -2.305
H -2.512 2.244 5.008
C 2.091 -1.906 -1.095
H -1.038 2.025 1.968
H 3.047 0.825 -3.646
H -3.653 -0.802 1.030
O -3.789 0.967 3.059
C -2.572 1.474 0.604
C -0.113 -0.891 -0.668